**Computed heats of reaction (gas phase, 298.15 K, machine-learned potential, ±3 kJ/mol)**

reaction                                                                                                                 heat of reaction (kJ/mol)  Gibbs energy of reaction (kJ/mol)  log10 K
CSCc1c(Oc2nnnn2B(O)O)ccc2conc12 + nitric acid, O[N+](=O)[O-] → CSCc1c(Oc2nnnn2B(O)O)ccc2c([N+](=O)[O-])onc12 + water, O  -81.4                      -76.8                              13.5
CSCc1c(Oc2nnnn2B(O)O)ccc2conc12 + chlorine, ClCl → OB(O)n1nnnc1Oc1ccc2conc2c1CSCCl + hydrogen chloride, Cl               -110.3                     -106.2                             18.6
CSCc1c(Oc2nnnn2B(O)O)ccc2conc12 + nitric acid, O[N+](=O)[O-] → CSCc1c(Oc2nnnn2B(O)O)cc([N+](=O)[O-])c2conc12 + water, O  -107.5                     -101.0                             17.7
CSCc1c(Oc2nnnn2B(O)O)ccc2conc12 + chlorine, ClCl → CSCc1c(Oc2nnnn2B(O)O)cc(Cl)c2conc12 + hydrogen chloride, Cl           -117.2                     -114.4                             20.0
O=C(O)C1CCC(=O)C([N+](=O)[O-])C1 + methylamine, CN → CNC(=O)C1CCC(=O)C([N+](=O)[O-])C1 + water, O                        -30.5                      -28.7                              5.0
O=C(O)C1CCC(=O)C([N+](=O)[O-])C1 + hydroxylamine, NO → O=C(O)C1CCC(=NO)C([N+](=O)[O-])C1 + water, O                      -55.2                      -48.9                              8.6
O=C(O)C1CCC(=O)C([N+](=O)[O-])C1 + methanol, CO → COC(=O)C1CCC(=O)C([N+](=O)[O-])C1 + water, O                           -22.5                      -17.2                              3.0
O=C(O)C1CCC(=O)C([N+](=O)[O-])C1 + hydrogen, [H][H] → O=C(O)C1CCC(O)C([N+](=O)[O-])C1                                    -87.3                      -49.6                              8.7
CC(=O)Oc1cc(Br)on1 + chlorine, ClCl → O=C(CCl)Oc1cc(Br)on1 + hydrogen chloride, Cl                                       -91.8                      -88.4                              15.5
CC(=O)Oc1cc(Br)on1 + hydrogen chloride, Cl → CC(=O)Oc1cc(Cl)on1 + hydrogen bromide, Br                                   3.2                        3.2                                -0.6
CC(=O)Oc1cc(Br)on1 + water, O → acetic acid, CC(=O)O + Oc1cc(Br)on1                                                      -23.2                      -28.0                              4.9
CC(=O)Oc1cc(Br)on1 + chlorine, ClCl → CC(=O)Oc1noc(Br)c1Cl + hydrogen chloride, Cl                                       -98.3                      -96.5                              16.9
CC(=O)Nc1cc(C2CC2)ccn1 + nitric acid, O[N+](=O)[O-] → CC(=O)Nc1cc(C2CC2)c([N+](=O)[O-])cn1 + water, O                    -107.5                     -101.3                             17.8
CC(=O)Nc1cc(C2CC2)ccn1 + water, O → acetic acid, CC(=O)O + Nc1cc(C2CC2)ccn1                                              10.5                       4.7                                -0.8
CC(=O)Nc1cc(C2CC2)ccn1 + chlorine, ClCl → O=C(CCl)Nc1cc(C2CC2)ccn1 + hydrogen chloride, Cl                               -109.9                     -104.6                             18.3
CC(=O)Nc1cc(C2CC2)ccn1 + chlorine, ClCl → CC(=O)Nc1cc(C2CC2)c(Cl)cn1 + hydrogen chloride, Cl                             -114.6                     -112.3                             19.7